Conformers, calculated (gas phase, atoms numbered as in the SMILES, hydrogens last, machine-learned potential, ±0.1 kcal/mol)

**CC(=O)N1CCC(CN)CC1**

conformer: shape | energy above the lowest (kcal/mol)
1: C1-C2-N4-C5 -175°; C6-C7-C8-N9 -174°; C7-C8-N9-H22 71° | 0.00
2: C1-C2-N4-C5 -12°; C6-C7-C8-N9 174°; C7-C8-N9-H22 61° | 0.40
3: C1-C2-N4-C5 14°; C6-C7-C8-N9 63°; C7-C8-N9-H22 75° | 0.51
4: C1-C2-N4-C5 174°; C6-C7-C8-N9 -62°; C7-C8-N9-H22 59° | 0.94
5: C1-C2-N4-C5 2°; C6-C7-C8-N9 175°; C7-C8-N9-H22 -66° | 1.94

**C1CC[C@@H]2C[C@@H]3CCO[C@@H]3N[C@@H]2OC1**

1: differs in other angles | 0.00
2: differs in other angles | 3.18
3: differs in other angles | 3.32
4: differs in other angles | 4.47